Bonds broken and formed, calculated (gas phase, 298.15 K, bond dissociation enthalpies in kJ/mol, from a machine-learned potential, ±2 kJ/mol)

CC(O)C(=O)OCCl + N (ammonia) → NCC(O)C(=O)OCCl + [H][H] (hydrogen)
Broken: C-H in CC(O)C(=O)OCCl 431.3, N-H in N (ammonia) 448.6
Formed: C-N in NCC(O)C(=O)OCCl 372.1, H-H in [H][H] (hydrogen) 435.4
ΔH = 879.9 - 807.5 = 72.4 kJ/mol

CS(=O)(=O)C1CCCC1Br + Cl (hydrogen chloride) → CS(=O)(=O)C1CC(Cl)CC1Br + [H][H] (hydrogen)
Broken: C-H in CS(=O)(=O)C1CCCC1Br 412.2, Cl-H in Cl (hydrogen chloride) 431.1
Formed: C-Cl in CS(=O)(=O)C1CC(Cl)CC1Br 346.7, H-H in [H][H] (hydrogen) 435.4
ΔH = 843.3 - 782.1 = 61.2 kJ/mol